Computed conformers (gas phase, atoms numbered as in the SMILES, hydrogens last, ±0.1 kcal/mol)

**CS(=O)(=O)COCCl**

{"conformer": "1", "shape": "C1-S2-C5-O6 61°; S2-C5-O6-C7 87°; C5-O6-C7-Cl8 72°", "relative_energy_kcal_per_mol": 0.00}
{"conformer": "2", "shape": "C1-S2-C5-O6 -59°; S2-C5-O6-C7 -173°; C5-O6-C7-Cl8 -70°", "relative_energy_kcal_per_mol": 2.34}
{"conformer": "3", "shape": "C1-S2-C5-O6 98°; S2-C5-O6-C7 -63°; C5-O6-C7-Cl8 -61°", "relative_energy_kcal_per_mol": 3.07}
{"conformer": "4", "shape": "C1-S2-C5-O6 173°; S2-C5-O6-C7 -87°; C5-O6-C7-Cl8 -71°", "relative_energy_kcal_per_mol": 3.16}
{"conformer": "5", "shape": "C1-S2-C5-O6 -52°; S2-C5-O6-C7 -71°; C5-O6-C7-Cl8 114°", "relative_energy_kcal_per_mol": 3.34}

**CS(=O)(=O)COCS**

{"conformer": "1", "shape": "C1-S2-C5-O6 -61°; S2-C5-O6-C7 -86°; C5-O6-C7-S8 -69°; O6-C7-S8-H16 -68°", "relative_energy_kcal_per_mol": 0.00}
{"conformer": "2", "shape": "C1-S2-C5-O6 52°; S2-C5-O6-C7 78°; C5-O6-C7-S8 -114°; O6-C7-S8-H16 82°", "relative_energy_kcal_per_mol": 1.15}
{"conformer": "3", "shape": "C1-S2-C5-O6 -58°; S2-C5-O6-C7 -86°; C5-O6-C7-S8 -178°; O6-C7-S8-H16 70°", "relative_energy_kcal_per_mol": 2.21}
{"conformer": "4", "shape": "C1-S2-C5-O6 59°; S2-C5-O6-C7 -178°; C5-O6-C7-S8 69°; O6-C7-S8-H16 72°", "relative_energy_kcal_per_mol": 2.80}
{"conformer": "5", "shape": "C1-S2-C5-O6 164°; S2-C5-O6-C7 62°; C5-O6-C7-S8 55°; O6-C7-S8-H16 -90°", "relative_energy_kcal_per_mol": 2.99}

**CS(=O)(=O)COC[N+](=O)[O-]**

{"conformer": "1", "shape": "C1-S2-C5-O6 61°; S2-C5-O6-C7 -164°; C5-O6-C7-N8 78°; O6-C7-N8-O9 178°", "relative_energy_kcal_per_mol": 0.00}
{"conformer": "2", "shape": "C1-S2-C5-O6 177°; S2-C5-O6-C7 -85°; C5-O6-C7-N8 -80°; O6-C7-N8-O9 14°", "relative_energy_kcal_per_mol": 0.60}
{"conformer": "3", "shape": "C1-S2-C5-O6 -58°; S2-C5-O6-C7 165°; C5-O6-C7-N8 77°; O6-C7-N8-O9 -8°", "relative_energy_kcal_per_mol": 1.87}

**CS(=O)(=O)COCc1ccc(C#N)cc1**

{"conformer": "1", "shape": "C1-S2-C5-O6 -57°; S2-C5-O6-C7 -78°; C5-O6-C7-C8 -56°; O6-C7-C8-C9 -65°", "relative_energy_kcal_per_mol": 0.00}
{"conformer": "2", "shape": "C1-S2-C5-O6 -61°; S2-C5-O6-C7 -89°; C5-O6-C7-C8 152°; O6-C7-C8-C9 97°", "relative_energy_kcal_per_mol": 0.57}
{"conformer": "3", "shape": "C1-S2-C5-O6 -60°; S2-C5-O6-C7 -86°; C5-O6-C7-C8 -178°; O6-C7-C8-C9 -127°", "relative_energy_kcal_per_mol": 1.00}
{"conformer": "4", "shape": "C1-S2-C5-O6 -56°; S2-C5-O6-C7 -154°; C5-O6-C7-C8 70°; O6-C7-C8-C9 28°", "relative_energy_kcal_per_mol": 2.06}
{"conformer": "5", "shape": "C1-S2-C5-O6 -164°; S2-C5-O6-C7 -70°; C5-O6-C7-C8 -60°; O6-C7-C8-C9 116°", "relative_energy_kcal_per_mol": 3.12}